Calculated acidities (gas phase, 298.15 K, ±2 kJ/mol)

N#Cc1cc(O)no1:

ion formed	atom	deprotonation enthalpy (kJ/mol)
N#Cc1cc([O-])no1	O	1378

NC(=O)c1cc(S)on1:

ion formed	atom	deprotonation enthalpy (kJ/mol)
NC(=O)c1cc([S-])on1	S	1344
[NH-]C(=O)c1cc(S)on1	N	1472

NCc1cc(Br)no1:

ion formed	atom	deprotonation enthalpy (kJ/mol)
[NH-]Cc1cc(Br)no1	N	1589

NCc1cc(C=O)no1:

ion formed	atom	deprotonation enthalpy (kJ/mol)
[NH-]Cc1cc(C=O)no1	N	1588